Calculated reaction thermochemistry (isolated molecules, 298.15 K, ±0.016 to 0.04 eV):

reaction,type,reaction enthalpy (eV),ΔG (eV)
C=CCCCS(C)(=O)=O + [H][H] (hydrogen) → CCCCCS(C)(=O)=O,hydrogenation of the C=C bond,-1.297,-0.956
CC(C)(C)C(CN)CCc1ccccc1 + O[N+](=O)[O-] (nitric acid) → CC(C)(C)C(CN)CCc1ccccc1[N+](=O)[O-] + O (water),nitration of the aromatic ring with nitric acid,-1.280,-1.187
CS(=O)(=O)c1cccc(S(=O)(=O)NCS)c1 + ClCl (chlorine) → CS(=O)(=O)c1ccc(Cl)c(S(=O)(=O)NCS)c1 + Cl (hydrogen chloride),chlorination of the aromatic ring,-1.120,-1.088
CN(C)CC(=O)c1cccc(C(N)=O)c1 + O[N+](=O)[O-] (nitric acid) → CN(C)CC(=O)c1cc(C(N)=O)ccc1[N+](=O)[O-] + O (water),nitration of the aromatic ring with nitric acid,-1.150,-1.070
Cc1ccc(C=C=CCN)cc1 + Cl (hydrogen chloride) → Cc1ccc(C=C(Cl)CCN)cc1,addition of hydrogen chloride to the C=C bond,-1.085,-0.587
COC(CC=O)=NC[N+](=O)[O-] + [H][H] (hydrogen) → COC(CCO)=NC[N+](=O)[O-],hydrogenation of the C=O bond,-0.801,-0.397
O=C(OCO)C(O)O → O=C(O)C(=O)OCO + [H][H] (hydrogen),loss of hydrogen from the alcohol,0.328,-0.028
CC(=O)OCC=CCC(N)=O + O (water) → CC(=O)OCC(O)CCC(N)=O,addition of water to the C=C bond,-0.431,0.014
OCC1CN1Cl + ClCl (chlorine) → OC(Cl)C1CN1Cl + Cl (hydrogen chloride),chlorination of a saturated carbon,-1.430,-1.403
O=C(O)CNC(=O)NCC(F)(F)F + ClCl (chlorine) → O=C(NCC(F)(F)F)NC(Cl)C(=O)O + Cl (hydrogen chloride),chlorination of a saturated carbon,-1.172,-1.139
CC1C=N1 + [H][H] (hydrogen) → CC1CN1,hydrogenation of the C=N bond,-1.523,-1.122
C=Cc1cc(C#N)no1 + BrBr (bromine) → N#Cc1cc(C(Br)CBr)on1,addition of bromine to the C=C bond,-0.997,-0.508